Calculated geometry (isolated molecules, Å, at the energy minimum)

28
C14H10N4
N 0.720 1.309 -1.976
C -2.290 4.113 -1.149
H 0.050 -0.966 2.228
C -0.071 1.084 -0.921
H 2.223 -5.144 0.979
H -2.033 0.979 0.967
C 1.698 -3.179 0.292
N -3.190 3.931 -0.180
N 1.257 -4.106 2.465
C -1.150 2.067 -0.664
C -2.082 1.864 0.351
H -0.562 3.416 -2.230
H 0.261 -2.890 3.789
C -3.072 2.817 0.547
N 0.023 0.052 -0.079
C 1.865 -0.695 -1.377
H 2.331 0.596 -3.034
C 1.756 -4.201 1.231
C 1.682 0.413 -2.187
C -1.263 3.223 -1.432
H -2.397 5.020 -1.731
C 0.663 -2.953 2.786
C 1.080 -1.980 0.639
C 0.544 -1.875 1.920
H 2.110 -3.337 -0.694
C 0.987 -0.845 -0.306
H -3.810 2.680 1.327
H 2.667 -1.393 -1.563
SMILES: c1cc(-c2ccnc(-c3ccncc3)n2)ccn1

20
C8H10N2
H -1.767 -0.374 -0.232
H -0.865 -0.371 -2.558
H -1.767 2.029 0.435
N 2.213 -1.680 2.011
H 0.585 0.485 -1.975
H -0.027 2.115 0.058
C 0.226 -0.536 0.498
C -0.979 1.666 -0.220
H 3.379 -0.207 1.177
H -1.057 -2.056 1.335
C -0.488 0.361 -1.847
N 1.464 -0.025 0.460
H 0.816 -3.034 2.683
C 0.975 -2.178 2.041
H -0.768 2.564 -2.288
C 2.382 -0.624 1.215
C -1.199 1.727 -1.746
C -0.807 0.131 -0.348
H -2.255 1.643 -1.997
C -0.061 -1.638 1.297
SMILES: c1cc(C2CCC2)ncn1

22
C9H10N2O
C 1.825 -2.632 1.218
C -1.033 0.664 -0.754
C 1.210 0.572 -1.462
H 2.295 -2.646 0.247
H 1.623 -3.593 1.666
H -0.307 1.748 -2.469
H -3.669 2.930 -0.419
C 0.501 -0.613 0.339
C -2.723 2.585 -0.815
H -0.060 -1.785 2.051
C -0.064 1.081 -1.656
H 2.170 -1.646 3.176
N 1.508 -0.269 -0.473
N -0.764 -0.185 0.240
H 2.829 -0.740 1.726
H -1.894 3.280 -0.771
H 2.023 0.843 -2.123
C 2.147 -1.483 2.110
C 0.796 -1.549 1.438
C -2.434 1.147 -0.825
O -2.809 1.828 -2.020
H -3.171 0.464 -0.424
SMILES: c1cc([C@H]2CO2)nc(C2CC2)n1

27
C13H12N2
C -1.265 -0.912 0.123
C 2.718 1.769 0.001
H 2.485 3.814 -0.829
C -3.621 -1.692 -1.167
C 1.556 -0.480 2.567
H 1.908 -0.807 3.537
C -1.961 -2.049 0.541
H -4.531 -1.994 -1.665
C 1.883 0.794 0.728
C -0.017 -0.481 0.794
H -1.214 0.697 -1.281
H 3.704 1.927 -1.979
N 0.750 0.397 0.142
H -3.654 -3.323 0.230
C -1.760 -0.175 -0.955
N 2.336 0.387 1.919
C -2.931 -0.562 -1.592
C -3.130 -2.437 -0.100
H 2.153 0.950 -1.968
H -3.307 0.019 -2.423
H 3.624 2.038 0.519
H -1.584 -2.650 1.356
C 2.037 2.832 -0.828
C 0.359 -0.948 2.055
H -0.253 -1.631 2.622
H 0.958 2.801 -0.838
C 2.756 1.717 -1.508
SMILES: c1ccc(-c2ccnc(C3CC3)n2)cc1

23
C11H10N2
H -3.708 0.102 -1.326
N 0.980 -2.029 -0.059
C 1.108 -0.907 0.656
H 0.315 0.042 2.375
C -2.050 -0.227 -0.007
N 2.162 -0.083 0.647
C -0.059 -0.509 1.515
C -1.700 2.527 -0.080
C -2.734 1.942 -0.804
C 2.001 -2.342 -0.857
H -3.401 2.557 -1.391
C -1.015 0.353 0.726
H -0.565 -1.411 1.853
H 1.897 -3.251 -1.435
H -2.178 -1.301 0.016
H -1.560 3.599 -0.104
C 3.140 -1.557 -0.950
C 3.169 -0.419 -0.159
H 3.961 -1.821 -1.598
H 4.023 0.246 -0.165
H -0.035 2.189 1.236
C -0.845 1.736 0.679
C -2.906 0.563 -0.766
SMILES: c1ccc(Cc2ncccn2)cc1